Electron affinities of radicals (computed, gas phase, 298.15 K, ±2 kJ/mol)

radical: anion, electron affinity (kJ/mol)
COC(=O)C[C](O)C(N)=O: COC(=O)C[C-](O)C(N)=O, 116.1
COC(=O)[CH]C=Cc1cccc(NC(C)=O)c1: COC(=O)[CH-]C=Cc1cccc(NC(C)=O)c1, 199.5
[CH2]C(=O)Nc1cccc(C=CCC(=O)OC)c1: [CH2-]C(=O)Nc1cccc(C=CCC(=O)OC)c1, 201.7
COC(=O)c1cccc2cc([O])[nH]c12: COC(=O)c1cccc2cc([O-])[nH]c12, 219.8
COC(=O)[CH]C(O)C(N)=O: COC(=O)[CH-]C(O)C(N)=O, 223.1
[O]c1cccc(OCCc2ccccc2)c1: [O-]c1cccc(OCCc2ccccc2)c1, 225.6
COC(=O)c1cccc2c1[N]C(O)=C2: COC(=O)c1cccc2cc(O)[n-]c12, 258.1
COC(=O)CC=Cc1cccc([N]C(C)=O)c1: COC(=O)CC=Cc1cccc([N-]C(C)=O)c1, 267.9
COC(=O)CC([O])C(N)=O: COC(=O)CC([O-])C(N)=O, 271.4
C#Cc1cccc(C(=O)[N]CC)c1: C#Cc1cccc(C(=O)[N-]CC)c1, 293.6
[C]#Cc1cccc(C(=O)NCC)c1: [C-]#Cc1cccc(C(=O)NCC)c1, 328.7
COC(=O)CC(O)C([NH])=O: COC(=O)CC(O)C([NH-])=O, 337.2